Geometry and vibrations, computed (isolated molecules, Å, at the energy minimum)

**S[C@H]1[C@H]2C=C[C@@H]12, C5H6S**

12
S[C@H]1[C@H]2C=C[C@@H]12
H -1.9377 1.3191 -0.2178
H 1.8738 -0.1935 1.1397
S -0.0924 -1.1900 2.0076
H 0.9771 1.8828 0.0546
H -1.2636 -1.1005 1.3662
C -1.0200 0.8016 -0.4534
C 0.7200 -0.3238 -0.6994
C -0.7351 -0.3337 -1.1132
H 1.5755 -0.5020 -1.3315
C 0.8441 -0.2560 0.8031
C 0.3942 0.9754 0.0558
H -1.3359 -1.0795 -1.6116

Frequencies (harmonic, cm-1): 208, 210, 274, 487, 524, 643, 765, 795, 819, 837, 866, 902, 957, 964, 1022, 1042, 1064, 1093, 1154, 1224, 1288, 1323, 1359, 1577, 2697, 3141, 3197, 3210, 3216, 3229
Zero-point energy: 239.8 kJ/mol
Entropy at 298.15 K (vibrations below 60 cm^-1 counted as 60): 316.1 J/(mol K)
Rotational constants (GHz): 6.118, 2.362, 2.194

**C#CC[C@H]1[C@@H]2C=CC=C[C@@H]21, C10H10**

20
C#CC[C@H]1[C@@H]2C=CC=C[C@@H]21
H 1.5181 1.0463 -2.2207
C 0.2493 -0.0716 0.8259
H 2.6528 0.6307 -0.9491
C -0.9025 -2.2305 1.0787
C 0.0123 -1.3439 1.5162
H -2.6367 -0.3760 -1.2119
H -2.6304 -2.5884 -0.2103
H 0.6266 0.7526 1.4167
C 1.4535 2.2893 -0.5475
H 1.1511 4.3314 0.3891
C -1.8398 -1.8891 0.0233
C 0.6612 -0.0756 -0.6130
H 0.7936 -1.0579 -1.0489
C -1.8290 -0.6732 -0.5565
H -0.9976 1.3442 -0.4099
H -1.0277 -3.1719 1.5951
C 1.6304 0.9644 -1.1377
H 0.5828 -1.5488 2.4123
C 1.2878 3.3732 -0.0468
C -0.7558 0.2948 -0.3051

Frequencies (harmonic, cm-1): 66, 108, 177, 212, 281, 320, 331, 399, 531, 571, 620, 641, 648, 651, 660, 763, 779, 829, 872, 939, 945, 970, 979, 979, 1016, 1026, 1063, 1088, 1109, 1116, 1188, 1202, 1232, 1256, 1291, 1358, 1362, 1429, 1453, 1480, 1487, 1605, 1678, 2175, 3036, 3074, 3154, 3163, 3168, 3174, 3179, 3192, 3202, 3462
Zero-point energy: 434.8 kJ/mol
Entropy at 298.15 K (vibrations below 60 cm^-1 counted as 60): 384.7 J/(mol K)
Rotational constants (GHz): 3.325, 0.851, 0.796

**C1=C[C@@H]2[C@H](C=C1)[C@H]2C1CCC1, C11H14**

25
C1=C[C@@H]2[C@H](C=C1)[C@H]2C1CCC1
C -1.0933 1.3624 -1.8191
H -0.2489 2.0447 -1.7151
H 4.0490 -1.2318 0.7309
H 0.3016 -1.7925 -1.2110
H -1.0839 0.9322 -2.8184
H -1.4951 2.1222 0.6829
H -2.9063 1.0451 0.6890
C -2.0832 1.4237 0.0868
H -2.4987 3.0904 -1.3939
H 0.5011 -1.3934 3.1119
C 0.0933 -1.2119 0.9656
H 2.9111 -1.1559 2.9388
H -3.2725 1.5350 -1.7459
C 0.9648 -1.2563 2.1441
C 0.8059 -1.2576 -0.4165
C -2.3975 2.0117 -1.3065
C 2.9689 -1.1970 0.7546
H -1.7353 -0.4888 -0.8819
C 0.1113 -0.0148 0.0598
H 0.7680 0.7902 0.3722
H -0.8602 -1.7185 1.0433
H 2.7836 -1.5437 -1.3178
C 2.3041 -1.1532 2.0443
C 2.2694 -1.3413 -0.3876
C -1.1572 0.3991 -0.6104

Frequencies (harmonic, cm-1): 58, 91, 105, 175, 258, 282, 340, 390, 436, 530, 596, 622, 628, 694, 751, 777, 787, 802, 893, 911, 936, 936, 946, 967, 967, 978, 978, 1011, 1018, 1035, 1062, 1099, 1114, 1124, 1179, 1196, 1201, 1202, 1221, 1245, 1256, 1259, 1272, 1286, 1297, 1359, 1380, 1429, 1456, 1482, 1482, 1491, 1518, 1606, 1678, 3033, 3054, 3058, 3067, 3113, 3117, 3132, 3135, 3150, 3158, 3173, 3177, 3191, 3202
Zero-point energy: 577.5 kJ/mol
Entropy at 298.15 K (vibrations below 60 cm^-1 counted as 60): 402.7 J/(mol K)
Rotational constants (GHz): 2.862, 0.632, 0.567

**C1=C[C@@H]2[C@H](C=C1)[C@H]2Cc1ccccc1, C14H14**

28
C1=C[C@@H]2[C@H](C=C1)[C@H]2Cc1ccccc1
H 1.0646 2.2017 -0.2244
H -1.4215 -0.6035 -4.1545
H -3.4687 2.2572 -1.7151
C 1.9538 -0.2394 1.4016
H -0.4700 -2.6835 3.3649
H -1.4650 2.4769 -0.2954
H 2.7801 0.0968 3.4051
C -2.5790 0.8091 -3.0272
H -0.4216 -2.8314 0.9404
C 0.1561 -2.0103 2.7964
H -0.0669 0.6190 1.4029
C -1.4551 1.7992 -1.1400
C 0.1611 -2.0764 1.4514
C 1.9895 -0.4009 2.8592
C -1.4364 0.0697 -3.3091
C 0.8975 1.1604 -0.5096
C -0.3077 0.1972 -2.5058
H 1.2649 -1.5127 -0.3415
H 2.8938 -0.0177 0.9124
H 1.1245 -1.2250 4.5913
C 0.9572 -1.1556 0.6332
C 0.7336 0.3217 0.7356
H 1.7890 0.8288 -1.0465
H 0.5819 -0.3755 -2.7351
C -2.5851 1.6763 -1.9394
C -0.3025 1.0616 -1.4123
H -3.4558 0.7140 -3.6516
C 1.0877 -1.1578 3.5131

Frequencies (harmonic, cm-1): 23, 46, 53, 156, 179, 241, 287, 328, 360, 410, 428, 511, 529, 581, 604, 622, 629, 672, 711, 750, 766, 779, 817, 856, 863, 912, 935, 940, 964, 975, 978, 985, 987, 1004, 1019, 1022, 1050, 1055, 1086, 1098, 1112, 1120, 1172, 1185, 1189, 1198, 1202, 1235, 1247, 1308, 1332, 1350, 1360, 1366, 1429, 1450, 1478, 1487, 1490, 1533, 1607, 1633, 1654, 1679, 3030, 3076, 3145, 3149, 3158, 3168, 3170, 3173, 3178, 3185, 3192, 3195, 3202, 3207
Zero-point energy: 623.6 kJ/mol
Entropy at 298.15 K (vibrations below 60 cm^-1 counted as 60): 443.0 J/(mol K)
Rotational constants (GHz): 1.723, 0.359, 0.347

**C1=C[C@@H]2[C@H](C=C1)[C@H]2Oc1ccccc1, C13H12O**

26
C1=C[C@@H]2[C@H](C=C1)[C@H]2Oc1ccccc1
H 4.0712 1.4970 0.0284
C 2.5313 2.8198 -0.5507
H 3.2102 3.5026 -1.0415
C -1.5650 -0.8040 -0.4814
H 0.1273 0.7942 1.7288
C 2.1184 0.7177 0.6519
C -2.8515 -1.3211 -0.6303
H -2.3207 -4.4765 0.4626
C 0.2864 2.5018 0.3604
H 0.9507 0.3397 -1.1901
C -0.8317 -2.9501 0.3545
O 0.7357 -1.2205 0.2019
H -0.6821 2.9048 0.6246
H 0.8446 4.1934 -0.7594
C 3.0083 1.6953 0.0154
H -4.1347 -3.0273 -0.4125
C 1.0198 0.1027 -0.1340
C 0.6328 1.1641 0.8472
C -0.5582 -1.6258 0.0154
H -3.6324 -0.6806 -1.0156
C 1.1460 3.2267 -0.3813
H -1.3605 0.2215 -0.7485
C -3.1351 -2.6361 -0.2927
C -2.1150 -3.4487 0.1989
H 2.5329 0.0758 1.4161
H -0.0287 -3.5664 0.7321

Frequencies (harmonic, cm-1): 42, 63, 75, 169, 219, 245, 312, 324, 375, 421, 508, 524, 529, 587, 608, 622, 624, 680, 704, 753, 766, 781, 824, 837, 904, 924, 930, 970, 977, 979, 981, 996, 997, 1015, 1032, 1045, 1062, 1084, 1101, 1119, 1141, 1171, 1187, 1194, 1201, 1218, 1273, 1315, 1328, 1350, 1358, 1426, 1448, 1474, 1492, 1532, 1606, 1638, 1652, 1678, 3133, 3170, 3177, 3179, 3184, 3187, 3191, 3195, 3204, 3205, 3211, 3218
Zero-point energy: 560.1 kJ/mol
Entropy at 298.15 K (vibrations below 60 cm^-1 counted as 60): 434.8 J/(mol K)
Rotational constants (GHz): 2.060, 0.375, 0.332

**C1=C[C@@H]2[C@H](C=C1)[C@@H]2c1ccco1, C11H10O**

22
C1=C[C@@H]2[C@H](C=C1)[C@@H]2c1ccco1
C -0.3729 0.2939 -2.0929
H 1.1566 -2.5147 -1.0826
H -1.1376 0.6256 -2.7812
C 1.6098 0.9030 -0.8111
C -0.9885 1.2021 2.5710
H -2.2026 -0.8617 0.3447
C 0.5452 1.2751 -1.5472
C 0.7954 -1.1203 0.5594
H 2.3601 1.6303 -0.5326
H -0.8197 -1.7492 -2.3682
C 1.8065 -0.4826 -0.3698
H -3.1054 1.0327 2.1164
O 0.1312 0.5866 2.1102
H -0.8366 1.9485 3.3281
C -1.6202 -0.2716 1.0289
C 0.7896 -1.5152 -0.8970
C -2.0903 0.7202 1.9483
H 0.4213 2.3123 -1.8250
H 2.8282 -0.8056 -0.2291
H 1.2183 -1.8746 1.2096
C -0.2706 -0.3158 1.1642
C -0.2177 -1.0188 -1.8442

Frequencies (harmonic, cm-1): 45, 82, 123, 202, 249, 322, 439, 447, 551, 576, 609, 631, 666, 701, 744, 751, 783, 796, 814, 828, 876, 899, 917, 938, 951, 975, 981, 1005, 1016, 1033, 1038, 1085, 1109, 1130, 1158, 1190, 1199, 1205, 1241, 1262, 1365, 1384, 1406, 1426, 1438, 1471, 1548, 1612, 1649, 1684, 3153, 3165, 3173, 3176, 3184, 3193, 3204, 3258, 3272, 3290
Zero-point energy: 470.3 kJ/mol
Entropy at 298.15 K (vibrations below 60 cm^-1 counted as 60): 396.9 J/(mol K)
Rotational constants (GHz): 1.778, 0.822, 0.790